Computed electron affinities of radicals (isolated molecules, 298.15 K, ±0.6 kcal/mol)

radical                      anion                         electron affinity (kcal/mol)
COC(=O)C1CC[N]CC(CO)C(Br)C1  COC(=O)C1CC[N-]CC(CO)C(Br)C1  31.5
COC(=O)[C]1CCSC1             COC(=O)[C-]1CCSC1             40.5
COC(=O)[C]1CCNCC(CO)C(Br)C1  COC(=O)[C-]1CCNCC(CO)C(Br)C1  47.7
COC(=O)C1CCNCC(C[O])C(Br)C1  COC(=O)C1CCNCC(C[O-])C(Br)C1  57.5